# Calculated conformers (isolated molecules, atoms numbered as in the SMILES, hydrogens last, from a machine-learned potential, ±0.4 kJ/mol)

## CN(C)[C@H]1C(=O)N[C@@H]1C(C)(C)C

conformer: shape | ΔE (kJ/mol)
1: C1-N2-C4-C5 -169°; N7-C8-C9-C10 66° | 0.0
2: C1-N2-C4-C5 -38°; N7-C8-C9-C10 -171° | 0.6
3: C1-N2-C4-C5 -48°; N7-C8-C9-C10 -52° | 4.6

## CN(C)[C@H]1C(=O)N[C@H]1[C@@H]1CO1

1: C1-N2-C4-C5 -176°; N7-C8-C9-C10 -94° | 0.0
2: C1-N2-C4-C5 63°; N7-C8-C9-C10 30° | 2.1

## CN(C)[C@H]1C(=O)N[C@H]1CC#N

1: C1-N2-C4-C5 179°; N7-C8-C9-C10 -60° | 0.0
2: C1-N2-C4-C5 174°; N7-C8-C9-C10 -169° | 3.2
3: C1-N2-C4-C5 172°; N7-C8-C9-C10 41° | 10.5

## CN(C)[C@H]1C(=O)N[C@H]1CF

1: C1-N2-C4-C5 180°; N7-C8-C9-F10 -66° | 0.0
2: C1-N2-C4-C5 177°; N7-C8-C9-F10 39° | 13.4
3: C1-N2-C4-C5 173°; N7-C8-C9-F10 169° | 14.6
4: C1-N2-C4-C5 114°; N7-C8-C9-F10 39° | 14.9

## CN(C)[C@H]1C(=O)N[C@H]1CN

1: C1-N2-C4-C5 -180°; N7-C8-C9-N10 49°; C8-C9-N10-H22 -63°; hydrogen bond N10-H···N2 2.29 Å | 0.0
2: C1-N2-C4-C5 -179°; N7-C8-C9-N10 -61°; C8-C9-N10-H22 168° | 0.9
3: C1-N2-C4-C5 60°; N7-C8-C9-N10 47°; C8-C9-N10-H22 -171°; hydrogen bond N10-H···N2 2.29 Å | 1.4
4: C1-N2-C4-C5 59°; N7-C8-C9-N10 -165°; C8-C9-N10-H22 -169° | 5.6

## CN(C)[C@H]1C(=O)N[C@H]1c1ccc(Cl)cc1

1: C1-N2-C4-C5 63°; N7-C8-C9-C10 -139° | 0.0
2: C1-N2-C4-C5 -32°; N7-C8-C9-C10 169° | 5.8